## Computed tautomers (gas phase, 298.15 K, from a machine-learned potential, ±1.7 kJ/mol)

tautomer A: tautomer B | ΔH (A to B) (kJ/mol) | ΔG (A to B) (kJ/mol)
O=C(O)CN1CCCO1: OC(O)=CN1CCCO1 | 84.9 | 83.9